Calculated isomers (gas phase, 298.15 K, machine-learned potential, ±0.9 kJ/mol):

C8H18N2

isomer	ΔH relative to the lowest isomer listed (kJ/mol)
CC(C)(C)C/N=C\CCN	18.2
CC(C)(C)C/N=C/CCN	0.0

C5H6ClN3O2

isomer	ΔH relative to the lowest isomer listed (kJ/mol)
Nc1noc(C/C=N/O)c1Cl	1.5
Nc1noc(C/C=N\O)c1Cl	0.0

C12H14O2

isomer	ΔH relative to the lowest isomer listed (kJ/mol)
CC(=O)OC/C=C\Cc1ccccc1	0.0
CC(=O)OC/C=C/Cc1ccccc1	0.0

C10H11N3O3

isomer	ΔH relative to the lowest isomer listed (kJ/mol)
C=C(/C=N/O)c1cnc(OC)c(NC=O)c1	0.0
C=C(/C=N\O)c1cnc(OC)c(NC=O)c1	13.5